## Computed enthalpies of isomers (gas phase, 298.15 K, machine-learned potential, ±0.4 kcal/mol)

### C14H21ClN2O2S2

isomer: enthalpy above the lowest of these (kcal/mol)
- O=C(N[C@@H]1CCCSC1)[C@@H]1CC[C@]2(Cl)CSC[C@]12/C=N/O: 0.0
- O=C(N[C@@H]1CCCSC1)[C@@H]1CC[C@@]2(Cl)CSC[C@@]12/C=N\O: 3.4
- O=C(N[C@@H]1CCCSC1)[C@@H]1CC[C@@]2(Cl)CSC[C@]12/C=N/O: 6.1
- O=C(N[C@@H]1CCCSC1)[C@@H]1CC[C@@]2(Cl)CSC[C@]12/C=N\O: 9.1

### C10H15N

- Cc1ccnc(C(C)(C)C)c1: 0.0
- CCc1ccnc(C(C)C)c1: 1.6
- c1cc2c([nH]1)CCCCCC2: 8.8
- C=Cc1[nH]ccc1C(C)(C)C: 18.5